Relaxed molecules: calculated positions (Å); atoms in the order of the SMILES, hydrogens last

## OCC[C@@H]1CCC=C[C@@H]1C(F)(F)F

26
OCC[C@@H]1CCC=C[C@@H]1C(F)(F)F
O 1.776 -2.027 -1.731
C 0.495 -1.620 -2.200
C 0.230 -0.219 -1.689
C 0.296 -0.109 -0.166
C -0.818 -0.881 0.539
C -0.565 -0.951 2.039
C -0.130 0.368 2.599
C 0.274 1.397 1.852
C 0.377 1.341 0.348
C -0.618 2.313 -0.264
F -0.564 3.505 0.350
F -1.887 1.893 -0.185
F -0.369 2.549 -1.561
H 1.971 -2.893 -2.091
H -0.276 -2.315 -1.855
H 0.472 -1.612 -3.292
H 0.970 0.447 -2.135
H -0.748 0.099 -2.056
H 1.243 -0.560 0.141
H -1.778 -0.402 0.346
H -0.876 -1.893 0.138
H -1.460 -1.289 2.562
H 0.209 -1.696 2.251
H -0.136 0.481 3.676
H 0.565 2.323 2.327
H 1.347 1.752 0.055

## C[Si](C)(C)[C@@H]1C=C(C2CCC2)C1

32
C[Si](C)(C)[C@@H]1C=C(C2CCC2)C1
C -0.990 -0.703 3.460
Si -0.475 -1.478 1.837
C 1.377 -1.342 1.628
C -0.977 -3.279 1.807
C -1.326 -0.584 0.425
C -0.804 -0.891 -0.966
C -0.326 0.346 -1.187
C 0.432 1.000 -2.272
C -0.093 2.336 -2.859
C 1.369 2.812 -2.977
C 1.742 1.754 -1.916
C -0.822 0.879 0.144
H -2.071 -0.763 3.598
H -0.708 0.351 3.499
H -0.517 -1.205 4.305
H 1.894 -1.822 2.462
H 1.704 -1.825 0.707
H 1.705 -0.302 1.591
H -2.057 -3.389 1.920
H -0.691 -3.747 0.864
H -0.501 -3.838 2.614
H -2.413 -0.654 0.531
H -0.794 -1.800 -1.554
H 0.622 0.287 -3.077
H -0.702 2.287 -3.759
H -0.627 2.900 -2.093
H 1.789 2.558 -3.949
H 1.587 3.854 -2.757
H 1.677 2.170 -0.910
H 2.680 1.215 -2.021
H -0.057 1.259 0.826
H -1.627 1.612 0.078